**Calculated enthalpies of homolysis of NC(=O)CCC(F)CCc1ccccc1 (isolated molecules, 298.15 K, machine-learned potential, ±0.6 kcal/mol)**

| bond | radicals formed | enthalpy of homolysis (kcal/mol) |
| --- | --- | --- |
| C-F | NC(=O)CC[CH]CCc1ccccc1 + fluorine atom, [F] | 114.4 |
| N-H | [NH]C(=O)CCC(F)CCc1ccccc1 + hydrogen atom, [H] | 111.8 |
| C-H | NC(=O)CCC(F)CCc1cc[c]cc1 + hydrogen atom, [H] | 111.6 |
| C-H | NC(=O)CCC(F)CCc1[c]cccc1 + hydrogen atom, [H] | 111.5 |
| C-H | NC(=O)CCC(F)CCc1c[c]ccc1 + hydrogen atom, [H] | 111.0 |
| C-C | [CH2]CC(F)CCC(N)=O + phenyl radical, [c]1ccccc1 | 102.8 |
| C-H | NC(=O)CCC(F)[CH]Cc1ccccc1 + hydrogen atom, [H] | 100.0 |
| C-H | NC(=O)C[CH]C(F)CCc1ccccc1 + hydrogen atom, [H] | 99.7 |
| C-N | amino radical, [NH2] + O=[C]CCC(F)CCc1ccccc1 | 98.3 |
| C-H | NC(=O)CC[C](F)CCc1ccccc1 + hydrogen atom, [H] | 98.2 |
| C-H | NC(=O)[CH]CC(F)CCc1ccccc1 + hydrogen atom, [H] | 93.4 |
| C-C | NC(=O)CC[CH]F + [CH2]Cc1ccccc1 | 92.0 |
| C-C | [CH2]CC(N)=O + F[CH]CCc1ccccc1 | 92.0 |
| C-H | NC(=O)CCC(F)C[CH]c1ccccc1 + hydrogen atom, [H] | 88.3 |
| C-C | [CH2]C(N)=O + [CH2]C(F)CCc1ccccc1 | 87.3 |
| C-C | N[C]=O + [CH2]CC(F)CCc1ccccc1 | 87.2 |
| C-C | [CH2]C(F)CCC(N)=O + benzyl radical, [CH2]c1ccccc1 | 78.2 |